Conformers of COC(=O)CNS(=O)(=O)c1cccc(C#N)c1, calculated (isolated molecules, atoms numbered as in the SMILES, hydrogens last, ±0.004 eV)

conformer	shape	relative energy (eV)
1	C1-O2-C3-O4 0°; O2-C3-C5-N6 159°; C3-C5-N6-S7 -89°; C5-N6-S7-O8 177°; N6-S7-C10-C11 90°	0.000
2	C1-O2-C3-O4 -2°; O2-C3-C5-N6 -28°; C3-C5-N6-S7 -84°; C5-N6-S7-O8 -48°; N6-S7-C10-C11 89°	0.091
3	C1-O2-C3-O4 1°; O2-C3-C5-N6 -172°; C3-C5-N6-S7 -152°; C5-N6-S7-O8 157°; N6-S7-C10-C11 106°	0.108
4	C1-O2-C3-O4 -1°; O2-C3-C5-N6 -161°; C3-C5-N6-S7 83°; C5-N6-S7-O8 -155°; N6-S7-C10-C11 78°	0.119
5	C1-O2-C3-O4 1°; O2-C3-C5-N6 162°; C3-C5-N6-S7 -83°; C5-N6-S7-O8 156°; N6-S7-C10-C11 110°	0.124